Calculated electron affinities of radicals (gas phase, 298.15 K, from a machine-learned potential, ±0.03 eV)

radical: anion | electron affinity (eV)
- O=C([CH]Cc1ccccc1)c1cccc(CO)c1: O=C([CH-]Cc1ccccc1)c1cccc(CO)c1 | 2.306
- O=C([CH]Cc1ccccc1)c1cccc(S)c1: O=C([CH-]Cc1ccccc1)c1cccc(S)c1 | 2.346
- O=C([CH]Cc1ccccc1)c1cccc(F)c1: O=C([CH-]Cc1ccccc1)c1cccc(F)c1 | 2.346
- O=C([CH]Cc1ccccc1)c1cccc(Cl)c1: O=C([CH-]Cc1ccccc1)c1cccc(Cl)c1 | 2.378
- [O]Cc1cccc(C(=O)CCc2ccccc2)c1: O=C(CCc1ccccc1)c1cccc(C[O-])c1 | 2.437
- O=C([CH]Cl)c1cccc(Br)c1: O=C([CH-]Cl)c1cccc(Br)c1 | 2.499
- O=C(CCc1ccccc1)c1cccc([S])c1: O=C(CCc1ccccc1)c1cccc([S-])c1 | 2.683
- O=C([CH]CO)c1cccc([N+](=O)[O-])c1: O=C([CH-]CO)c1cccc([N+](=O)[O-])c1 | 2.813
- [O]CCC(=O)c1cccc([N+](=O)[O-])c1: O=C(CC[O-])c1cccc([N+](=O)[O-])c1 | 2.823